Heats of reaction, computed (isolated molecules, 298.15 K, ±0.03 eV)

{"reaction": "COCC(=O)OCN + water (O) = COCC(=O)O + NCO", "type": "hydrolysis of the C(=O)-O bond", "delta_h_ev": 0.170, "gibbs_energy_of_reaction_ev": 0.106}
{"reaction": "COCC(=O)OCN + methane (C) = CCOC + NCOC=O", "type": "exchange of groups with methane", "delta_h_ev": 0.254, "gibbs_energy_of_reaction_ev": 0.163}
{"reaction": "COCC(=O)OCN + chlorine (ClCl) = COC(Cl)C(=O)OCN + hydrogen chloride (Cl)", "type": "chlorination of a saturated carbon", "delta_h_ev": -1.286, "gibbs_energy_of_reaction_ev": -1.268}
{"reaction": "COCC(=O)OCN + chlorine (ClCl) = NCOC(=O)COCCl + hydrogen chloride (Cl)", "type": "chlorination of a saturated carbon", "delta_h_ev": -1.415, "gibbs_energy_of_reaction_ev": -1.382}
{"reaction": "CC(=O)NCSCCO + hydrogen peroxide (OO) = CC(=O)NCS(=O)CCO + water (O)", "type": "oxidation of the sulfur atom with hydrogen peroxide", "delta_h_ev": -2.341, "gibbs_energy_of_reaction_ev": -2.226}
{"reaction": "CC(=O)NCSCCO = C=CSCNC(C)=O + water (O)", "type": "loss of water", "delta_h_ev": 0.431, "gibbs_energy_of_reaction_ev": -0.071}
{"reaction": "CC(=O)NCSCCO + methane (C) = CCSCNC(C)=O + methanol (CO)", "type": "exchange of groups with methane", "delta_h_ev": 0.305, "gibbs_energy_of_reaction_ev": 0.203}
{"reaction": "CC(=O)NCSCCO = CC(=O)NCSCC=O + hydrogen ([H][H])", "type": "loss of hydrogen from the alcohol", "delta_h_ev": 0.808, "gibbs_energy_of_reaction_ev": 0.428}
{"reaction": "Cc1cocc1CN + chlorine (ClCl) = NCc1cocc1CCl + hydrogen chloride (Cl)", "type": "chlorination of a saturated carbon", "delta_h_ev": -1.218, "gibbs_energy_of_reaction_ev": -1.184}
{"reaction": "Cc1cocc1CN + chlorine (ClCl) = Cc1coc(Cl)c1CN + hydrogen chloride (Cl)", "type": "chlorination of the aromatic ring", "delta_h_ev": -1.198, "gibbs_energy_of_reaction_ev": -1.182}
{"reaction": "Cc1cocc1CN + chlorine (ClCl) = Cc1cocc1C(N)Cl + hydrogen chloride (Cl)", "type": "chlorination of a saturated carbon", "delta_h_ev": -1.494, "gibbs_energy_of_reaction_ev": -1.453}
{"reaction": "Cc1cocc1CN + chlorine (ClCl) = Cc1c(CN)coc1Cl + hydrogen chloride (Cl)", "type": "chlorination of the aromatic ring", "delta_h_ev": -1.200, "gibbs_energy_of_reaction_ev": -1.187}